Tautomers, computed (gas phase, 298.15 K, ±0.4 kcal/mol):

tautomer A	tautomer B	ΔH (A to B) (kcal/mol)	ΔG (A to B) (kcal/mol)	B at equilibrium (%)
CC(C)CNC=S	CC(C)CN=CS	8.9	8.5	<1
CC(O)=C(C)CC#N	CC(=O)C(C)CC#N	-11.7	-11.5	>99
C=C(O)C(C)CC#N	CC(=O)C(C)CC#N	-11.2	-12.0	>99
OC1=CCC(S)CC1F	O=C1CCC(S)CC1F	-7.5	-7.5	>99
OC1=C(F)CC(S)CC1	O=C1CCC(S)CC1F	-6.8	-7.1	>99
CC(=O)C1CNN=N1	CC(=O)C1CN=NN1	0.0	0.1	46
C=C(O)C1=NNNC1	CC(=O)C1CN=NN1	-16.5	-17.4	>99
CC(=O)C1=NNNC1	CC(=O)C1CN=NN1	-8.4	-8.1	>99
C=C(O)C1CN=NN1	CC(=O)C1CN=NN1	-10.3	-11.3	>99
CSCOC(O)=CBr	CSCOC(=O)CBr	-22.9	-23.2	>99
CC1=CC=CCC1=O	Cc1ccccc1O	-16.8	-16.0	>99
C#CCNOC(=C)O	C#CCNOC(C)=O	-25.9	-26.4	>99